# Computed effects of one substituent (isolated molecules, 298.15 K, machine-learned potential, ±2 kJ/mol)

## Bond dissociation enthalpy

substituent: molecule, product, bond dissociation enthalpy (kJ/mol)
- mercapto: Cc1ccc(C(O)(C#N)CS)cc1, Cc1ccc([C](O)C#N)cc1 + [CH2]S, 269
- tert-butyl: Cc1ccc(C(O)(C#N)CC(C)(C)C)cc1, Cc1ccc([C](O)C#N)cc1 + [CH2]C(C)(C)C, 278
- nitro: Cc1ccc(C(O)(C#N)C[N+](=O)[O-])cc1, Cc1ccc([C](O)C#N)cc1 + [CH2][N+](=O)[O-], 279
- acetoxy: CC(=O)OCC(O)(C#N)c1ccc(C)cc1, [CH2]OC(C)=O + Cc1ccc([C](O)C#N)cc1, 286
- cyclobutyl: Cc1ccc(C(O)(C#N)CC2CCC2)cc1, Cc1ccc([C](O)C#N)cc1 + [CH2]C1CCC1, 288
- H: Cc1ccc(C(C)(O)C#N)cc1, Cc1ccc([C](O)C#N)cc1 + [CH3], 290

substituent: molecule, product, bond dissociation enthalpy (kJ/mol)
- bromo: NC(=O)CNC(=O)C(N)Br, NC(=O)C[N]C(=O)C(N)Br + [H], 455
- chloro: NC(=O)CNC(=O)C(N)Cl, NC(=O)C[N]C(=O)C(N)Cl + [H], 457
- ethynyl: C#CC(N)C(=O)NCC(N)=O, C#CC(N)C(=O)[N]CC(N)=O + [H], 458
- 4-fluorophenyl: NC(=O)CNC(=O)C(N)c1ccc(F)cc1, NC(=O)C[N]C(=O)C(N)c1ccc(F)cc1 + [H], 459
- tert-butyl: CC(C)(C)C(N)C(=O)NCC(N)=O, CC(C)(C)C(N)C(=O)[N]CC(N)=O + [H], 460
- phenoxy: NC(=O)CNC(=O)C(N)Oc1ccccc1, NC(=O)C[N]C(=O)C(N)Oc1ccccc1 + [H], 461
- nitro: NC(=O)CNC(=O)C(N)[N+](=O)[O-], NC(=O)C[N]C(=O)C(N)[N+](=O)[O-] + [H], 461
- carbamoyl: NC(=O)CNC(=O)C(N)C(N)=O, NC(=O)C[N]C(=O)C(N)C(N)=O + [H], 461
- methylsulfonyl: CS(=O)(=O)C(N)C(=O)NCC(N)=O, CS(=O)(=O)C(N)C(=O)[N]CC(N)=O + [H], 461
- phenyl: NC(=O)CNC(=O)C(N)c1ccccc1, NC(=O)C[N]C(=O)C(N)c1ccccc1 + [H], 461
- acetoxy: CC(=O)OC(N)C(=O)NCC(N)=O, CC(=O)OC(N)C(=O)[N]CC(N)=O + [H], 461
- methylthio: CSC(N)C(=O)NCC(N)=O, CSC(N)C(=O)[N]CC(N)=O + [H], 461
- H: NCC(=O)NCC(N)=O, NCC(=O)[N]CC(N)=O + [H], 463
- carboxy: NC(=O)CNC(=O)C(N)C(=O)O, NC(=O)C[N]C(=O)C(N)C(=O)O + [H], 464
- amino: NC(=O)CNC(=O)C(N)N, NC(=O)C[N]C(=O)C(N)N + [H], 464
- ethyl: CCC(N)C(=O)NCC(N)=O, CCC(N)C(=O)[N]CC(N)=O + [H], 464
- fluoro: NC(=O)CNC(=O)C(N)F, NC(=O)C[N]C(=O)C(N)F + [H], 464
- trifluoromethyl: NC(=O)CNC(=O)C(N)C(F)(F)F, NC(=O)C[N]C(=O)C(N)C(F)(F)F + [H], 465
- methyl: CC(N)C(=O)NCC(N)=O, CC(N)C(=O)[N]CC(N)=O + [H], 465
- isopropyl: CC(C)C(N)C(=O)NCC(N)=O, CC(C)C(N)C(=O)[N]CC(N)=O + [H], 465
- hydroxymethyl: NC(=O)CNC(=O)C(N)CO, NC(=O)C[N]C(=O)C(N)CO + [H], 465
- 2-oxopropyl: CC(=O)CC(N)C(=O)NCC(N)=O, CC(=O)CC(N)C(=O)[N]CC(N)=O + [H], 466
- methoxycarbonyl: COC(=O)C(N)C(=O)NCC(N)=O, COC(=O)C(N)C(=O)[N]CC(N)=O + [H], 466
- cyano: N#CC(N)C(=O)NCC(N)=O, N#CC(N)C(=O)[N]CC(N)=O + [H], 466
- acetamido: CC(=O)NC(N)C(=O)NCC(N)=O, CC(=O)NC(N)C(=O)[N]CC(N)=O + [H], 466
- vinyl: C=CC(N)C(=O)NCC(N)=O, C=CC(N)C(=O)[N]CC(N)=O + [H], 467
- aminomethyl: NCC(N)C(=O)NCC(N)=O, NCC(N)C(=O)[N]CC(N)=O + [H], 467
- chloromethyl: NC(=O)CNC(=O)C(N)CCl, NC(=O)C[N]C(=O)C(N)CCl + [H], 467
- dimethylamino: CN(C)C(N)C(=O)NCC(N)=O, CN(C)C(N)C(=O)[N]CC(N)=O + [H], 468
- methoxy: COC(N)C(=O)NCC(N)=O, COC(N)C(=O)[N]CC(N)=O + [H], 469
- cyclopropyl: NC(=O)CNC(=O)C(N)C1CC1, NC(=O)C[N]C(=O)C(N)C1CC1 + [H], 471
- formyl: NC(=O)CNC(=O)C(N)C=O, NC(=O)C[N]C(=O)C(N)C=O + [H], 471
- acetyl: CC(=O)C(N)C(=O)NCC(N)=O, CC(=O)C(N)C(=O)[N]CC(N)=O + [H], 472
- benzyl: NC(=O)CNC(=O)C(N)Cc1ccccc1, NC(=O)C[N]C(=O)C(N)Cc1ccccc1 + [H], 472
- hydroxy: NC(=O)CNC(=O)C(N)O, NC(=O)C[N]C(=O)C(N)O + [H], 472
- mercapto: NC(=O)CNC(=O)C(N)S, NC(=O)C[N]C(=O)C(N)S + [H], 474

## Hydrolysis of the C(=O)-O bond with O

substituent: molecule, product, reaction enthalpy (kJ/mol)
- carbamoyl: CC(C)(C)COC(=O)C(N)C(N)=O, CC(C)(C)CO + NC(=O)C(N)C(=O)O, 8
- acetyl: CC(=O)C(N)C(=O)OCC(C)(C)C, CC(=O)C(N)C(=O)O + CC(C)(C)CO, 12
- acetamido: CC(=O)NC(N)C(=O)OCC(C)(C)C, CC(=O)NC(N)C(=O)O + CC(C)(C)CO, 13
- aminomethyl: CC(C)(C)COC(=O)C(N)CN, CC(C)(C)CO + NCC(N)C(=O)O, 13
- carboxy: CC(C)(C)COC(=O)C(N)C(=O)O, CC(C)(C)CO + NC(C(=O)O)C(=O)O, 14
- formyl: CC(C)(C)COC(=O)C(N)C=O, CC(C)(C)CO + NC(C=O)C(=O)O, 15
- amino: CC(C)(C)COC(=O)C(N)N, CC(C)(C)CO + NC(N)C(=O)O, 16
- hydroxy: CC(C)(C)COC(=O)C(N)O, CC(C)(C)CO + NC(O)C(=O)O, 19
- H: CC(C)(C)COC(=O)CN, CC(C)(C)CO + NCC(=O)O, 20
- methyl: CC(N)C(=O)OCC(C)(C)C, CC(C)(C)CO + CC(N)C(=O)O, 21
- ethyl: CCC(N)C(=O)OCC(C)(C)C, CC(C)(C)CO + CCC(N)C(=O)O, 22
- benzyl: CC(C)(C)COC(=O)C(N)Cc1ccccc1, CC(C)(C)CO + NC(Cc1ccccc1)C(=O)O, 22
- isopropyl: CC(C)C(N)C(=O)OCC(C)(C)C, CC(C)(C)CO + CC(C)C(N)C(=O)O, 22
- hydroxymethyl: CC(C)(C)COC(=O)C(N)CO, CC(C)(C)CO + NC(CO)C(=O)O, 22
- cyclopropyl: CC(C)(C)COC(=O)C(N)C1CC1, CC(C)(C)CO + NC(C(=O)O)C1CC1, 22
- vinyl: C=CC(N)C(=O)OCC(C)(C)C, C=CC(N)C(=O)O + CC(C)(C)CO, 22
- methoxy: COC(N)C(=O)OCC(C)(C)C, CC(C)(C)CO + COC(N)C(=O)O, 23
- dimethylamino: CN(C)C(N)C(=O)OCC(C)(C)C, CC(C)(C)CO + CN(C)C(N)C(=O)O, 24
- methylthio: CSC(N)C(=O)OCC(C)(C)C, CC(C)(C)CO + CSC(N)C(=O)O, 24
- fluoro: CC(C)(C)COC(=O)C(N)F, CC(C)(C)CO + NC(F)C(=O)O, 24
- tert-butyl: CC(C)(C)COC(=O)C(N)C(C)(C)C, CC(C)(C)C(N)C(=O)O + CC(C)(C)CO, 24
- ethynyl: C#CC(N)C(=O)OCC(C)(C)C, C#CC(N)C(=O)O + CC(C)(C)CO, 25
- mercapto: CC(C)(C)COC(=O)C(N)S, CC(C)(C)CO + NC(S)C(=O)O, 25
- chloro: CC(C)(C)COC(=O)C(N)Cl, CC(C)(C)CO + NC(Cl)C(=O)O, 26
- trifluoromethyl: CC(C)(C)COC(=O)C(N)C(F)(F)F, CC(C)(C)CO + NC(C(=O)O)C(F)(F)F, 26
- cyano: CC(C)(C)COC(=O)C(N)C#N, CC(C)(C)CO + N#CC(N)C(=O)O, 26
- bromo: CC(C)(C)COC(=O)C(N)Br, CC(C)(C)CO + NC(Br)C(=O)O, 26
- phenyl: CC(C)(C)COC(=O)C(N)c1ccccc1, CC(C)(C)CO + NC(C(=O)O)c1ccccc1, 27
- methylsulfonyl: CC(C)(C)COC(=O)C(N)S(C)(=O)=O, CC(C)(C)CO + CS(=O)(=O)C(N)C(=O)O, 28
- nitro: CC(C)(C)COC(=O)C(N)[N+](=O)[O-], CC(C)(C)CO + NC(C(=O)O)[N+](=O)[O-], 28